# Tautomers (calculated, gas phase, 298.15 K, ±0.4 kcal/mol)

{"tautomer_a": "CC(O)=Nc1c[nH]cn1", "tautomer_b": "CC(=O)Nc1c[nH]cn1", "delta_h_a_to_b_kcal_per_mol": -6.3, "delta_g_a_to_b_kcal_per_mol": -7.3, "b_at_equilibrium": ">99"}
{"tautomer_a": "CC(=O)Nc1cnc[nH]1", "tautomer_b": "CC(=O)Nc1c[nH]cn1", "delta_h_a_to_b_kcal_per_mol": -2.5, "delta_g_a_to_b_kcal_per_mol": -2.6, "b_at_equilibrium": 99}
{"tautomer_a": "CC(O)=Nc1cnc[nH]1", "tautomer_b": "CC(=O)Nc1c[nH]cn1", "delta_h_a_to_b_kcal_per_mol": -13.4, "delta_g_a_to_b_kcal_per_mol": -13.9, "b_at_equilibrium": ">99"}
{"tautomer_a": "C#Cc1cccc2ccc(C(=N)O)cc12", "tautomer_b": "C#Cc1cccc2ccc(C(N)=O)cc12", "delta_h_a_to_b_kcal_per_mol": -11.7, "delta_g_a_to_b_kcal_per_mol": -12.0, "b_at_equilibrium": ">99"}
{"tautomer_a": "NC1=NN=C(N)C1", "tautomer_b": "Nc1cc(N)[nH]n1", "delta_h_a_to_b_kcal_per_mol": -8.5, "delta_g_a_to_b_kcal_per_mol": -9.5, "b_at_equilibrium": ">99"}
{"tautomer_a": "N=c1cc(N)[nH][nH]1", "tautomer_b": "Nc1cc(N)[nH]n1", "delta_h_a_to_b_kcal_per_mol": -16.1, "delta_g_a_to_b_kcal_per_mol": -17.0, "b_at_equilibrium": ">99"}
{"tautomer_a": "N=C1CC(N)=NN1", "tautomer_b": "Nc1cc(N)[nH]n1", "delta_h_a_to_b_kcal_per_mol": -9.3, "delta_g_a_to_b_kcal_per_mol": -9.9, "b_at_equilibrium": ">99"}
{"tautomer_a": "N=C1CC(=N)NN1", "tautomer_b": "Nc1cc(N)[nH]n1", "delta_h_a_to_b_kcal_per_mol": -19.1, "delta_g_a_to_b_kcal_per_mol": -20.1, "b_at_equilibrium": ">99"}
{"tautomer_a": "OC(=C1CCSCO1)c1ccccn1", "tautomer_b": "O=C(c1ccccn1)C1CCSCO1", "delta_h_a_to_b_kcal_per_mol": -3.7, "delta_g_a_to_b_kcal_per_mol": -4.0, "b_at_equilibrium": ">99"}
{"tautomer_a": "COC(=O)C1=c2ccc(=CO)cc2N=C1", "tautomer_b": "COC(=O)c1c[nH]c2cc(C=O)ccc12", "delta_h_a_to_b_kcal_per_mol": -30.2, "delta_g_a_to_b_kcal_per_mol": -30.3, "b_at_equilibrium": ">99"}
{"tautomer_a": "COC(=O)C1C=Nc2cc(C=O)ccc21", "tautomer_b": "COC(=O)c1c[nH]c2cc(C=O)ccc12", "delta_h_a_to_b_kcal_per_mol": -17.6, "delta_g_a_to_b_kcal_per_mol": -17.3, "b_at_equilibrium": ">99"}
{"tautomer_a": "COC(O)=C1C=Nc2cc(C=O)ccc21", "tautomer_b": "COC(=O)c1c[nH]c2cc(C=O)ccc12", "delta_h_a_to_b_kcal_per_mol": -30.0, "delta_g_a_to_b_kcal_per_mol": -29.6, "b_at_equilibrium": ">99"}
{"tautomer_a": "COC(=O)C1=C2C=CC(C=O)C=C2N=C1", "tautomer_b": "COC(=O)c1c[nH]c2cc(C=O)ccc12", "delta_h_a_to_b_kcal_per_mol": -38.2, "delta_g_a_to_b_kcal_per_mol": -37.5, "b_at_equilibrium": ">99"}
{"tautomer_a": "C#CC1=C(O)CC1", "tautomer_b": "C#CC1CCC1=O", "delta_h_a_to_b_kcal_per_mol": -7.7, "delta_g_a_to_b_kcal_per_mol": -7.9, "b_at_equilibrium": ">99"}
{"tautomer_a": "C#CC1CC=C1O", "tautomer_b": "C#CC1CCC1=O", "delta_h_a_to_b_kcal_per_mol": -14.3, "delta_g_a_to_b_kcal_per_mol": -14.4, "b_at_equilibrium": ">99"}
{"tautomer_a": "O=CN1CCOC(=[N+]([O-])O)C1", "tautomer_b": "O=CN1CCOC([N+](=O)[O-])C1", "delta_h_a_to_b_kcal_per_mol": -14.6, "delta_g_a_to_b_kcal_per_mol": -14.1, "b_at_equilibrium": ">99"}
{"tautomer_a": "CS(=O)(=O)C=C(O)NCN", "tautomer_b": "CS(=O)(=O)CC(=O)NCN", "delta_h_a_to_b_kcal_per_mol": -14.1, "delta_g_a_to_b_kcal_per_mol": -14.5, "b_at_equilibrium": ">99"}
{"tautomer_a": "CS(=O)(=O)CC(O)=NCN", "tautomer_b": "CS(=O)(=O)CC(=O)NCN", "delta_h_a_to_b_kcal_per_mol": -13.2, "delta_g_a_to_b_kcal_per_mol": -13.6, "b_at_equilibrium": ">99"}